Bonds broken and formed (calculated, gas phase, 298.15 K, bond dissociation enthalpies in kcal/mol, ±0.5 kcal/mol)

CCC(=O)NO + chloromethane (CCl) → methane (C) + O=C(CCCl)NO; broken H-C in CCC(=O)NO 101.7, C-Cl in chloromethane (CCl) 83.6; formed H-C in methane (C) 104.7, C-Cl in O=C(CCCl)NO 85.0; ΔH 185.3 - 189.7 = -4.4 kcal/mol

COC(=O)CC(=O)NO + hydrogen ([H][H]) → COC(=O)CC(N)=O + water (O); broken N-O in COC(=O)CC(=O)NO 72.7, H-H in hydrogen ([H][H]) 104.1; formed N-H in COC(=O)CC(N)=O 114.6, O-H in water (O) 118.6; ΔH 176.8 - 233.2 = -56.4 kcal/mol

CP(C)CC(=O)NO + ammonia (N) → NCC(=O)NO + CPC; broken C-P in CP(C)CC(=O)NO 70.5, N-H in ammonia (N) 107.2; formed C-N in NCC(=O)NO 83.4, P-H in CPC 80.1; ΔH 177.7 - 163.5 = 14.2 kcal/mol

CS(=O)CC(=O)NO + chlorine (ClCl) → CS(=O)C(Cl)C(=O)NO + hydrogen chloride (Cl); broken C-H in CS(=O)CC(=O)NO 96.8, Cl-Cl in chlorine (ClCl) 57.8; formed C-Cl in CS(=O)C(Cl)C(=O)NO 75.4, H-Cl in hydrogen chloride (Cl) 103.0; ΔH 154.6 - 178.4 = -23.8 kcal/mol

N#CCC(=O)NO + methane (C) → acetonitrile (CC#N) + CC(=O)NO; broken C-C in N#CCC(=O)NO 114.1, C-H in methane (C) 104.7; formed C-C in acetonitrile (CC#N) 122.3, C-H in CC(=O)NO 98.2; ΔH 218.8 - 220.5 = -1.7 kcal/mol